Computed proton affinities of [SiH3]C1CC1C=CS (isolated molecules, 298.15 K, from a machine-learned potential, ±0.4 kcal/mol)

ion formed            atom  proton affinity (kcal/mol)
[SiH3]C1CC1C=C[SH2+]  S     190.0